Enthalpies of isomers, computed (isolated molecules, 298.15 K)

**C10H15NO4S (±0.3 kcal/mol)**

isomer: relative enthalpy (kcal/mol)
CC(=O)O[C@@H]1CC[C@@H](C#N)C[C@H]1S(C)(=O)=O: 1.3
CC(=O)O[C@@H]1CC[C@H](C#N)C[C@@H]1S(C)(=O)=O: 1.1
CC(=O)O[C@@H]1CC[C@H](C#N)C[C@H]1S(C)(=O)=O: 0.9
CC(=O)O[C@@H]1CC[C@@H](C#N)C[C@@H]1S(C)(=O)=O: 0.0

**C18H26O2 (±0.3 kcal/mol)**

OC[C@]12CCCC[C@]1(COc1ccccc1)CCCC2: 2.0
OC[C@]12CCCC[C@@]1(COc1ccccc1)CCCC2: 0.0

**C13H12N6 (±0.3 kcal/mol)**

CNc1nc(/C=C\c2ccccc2)c2n[nH]nc2n1: 5.6
CNc1nc(/C=C/c2ccccc2)c2n[nH]nc2n1: 0.0

**C8H10O3 (±0.2 kcal/mol)**

CC(=O)C/C=C\C=C/C(=O)O: 3.1
CC(=O)C/C=C\C=C\C(=O)O: 1.1
CC(=O)C/C=C/C=C\C(=O)O: 1.0
CC(=O)C/C=C/C=C/C(=O)O: 0.0

**C16H16N2 (±0.3 kcal/mol)**

Cc1ccc(/C=C\C=N/c2ccc(N)cc2)cc1: 5.5
Cc1ccc(/C=C\C=N\c2ccc(N)cc2)cc1: 2.9
Cc1ccc(/C=C/C=N\c2ccc(N)cc2)cc1: 2.7
Cc1ccc(/C=C/C=N/c2ccc(N)cc2)cc1: 0.0

**C14H24N4OSi (±0.9 kcal/mol)**

C[Si](C)(CNC(=O)C1CCCCCC1)c1ncncn1: 8.2
C[Si](C)(C)[C@@H]1CCC[C@H](C(=O)Nc2ccncn2)NC1: 0.0

**C4H7NO5 (±0.5 kcal/mol)**

COCOC(=O)C[N+](=O)[O-]: 98.2
CON(CC(=O)O)C(=O)O: 44.0
O=C(O)CNC(=O)OCO: 0.0

**C16H16F2N2O2S (±0.3 kcal/mol)**

CN(c1cccc(F)c1)[C@@H]1Cc2ncc(F)cc2[C@@H]1S(C)(=O)=O: 1.8
CN(c1cccc(F)c1)[C@@H]1Cc2ncc(F)cc2[C@H]1S(C)(=O)=O: 0.0